Geometry (computed, gas phase, Å, at the energy minimum):

31
C10H15N5O
H -1.5337 -2.3646 4.9892
N -0.5046 -1.6539 3.3539
H -3.7726 -1.5957 4.0845
H 2.4328 -1.4531 -0.6517
C 0.0227 2.3790 -1.4008
H -2.0127 2.5801 -2.1365
H 0.1908 -2.1426 -1.4442
C 2.2570 1.3835 -0.4522
H -0.6579 0.1697 0.0285
C 1.3531 0.2194 -0.7226
H 3.2905 1.2677 -0.7369
O 1.6461 -1.1730 1.6786
H 0.5364 -1.1520 -2.8697
H -1.4860 0.9098 -1.9461
N -2.9596 -0.8142 2.3770
H 2.0683 1.9419 0.4531
C 0.9930 -1.7421 -2.0750
N 0.3070 -0.0348 0.2350
H -0.8912 1.8653 -3.2944
C 0.5532 -0.7556 1.3487
N -1.8421 -0.6019 1.6862
H 1.5920 1.3544 -2.5491
C 1.2153 1.4703 -1.5407
H 0.3115 3.3868 -1.7052
H -0.2639 2.4503 -0.3499
C -0.6829 -1.0213 2.1886
H 1.5193 -2.5767 -2.5320
C -1.6161 -1.8584 4.0363
N 1.9471 -0.9113 -1.3562
C -2.8519 -1.4365 3.5426
C -1.1610 1.9097 -2.2390

Structure: CC[C@H]1C[C@@]1(NC)NC(=O)c1nccnn1

25
C8H15NS
H -3.4549 -1.1859 -0.0983
C -1.7173 -0.8637 1.1476
H 2.6031 0.8796 0.6874
H 0.9022 -0.5449 1.4602
H 1.7405 2.7097 -0.6600
C -0.8408 0.5833 -0.6646
C 2.3369 0.6714 -0.3533
H -0.6615 0.4668 -1.7337
S -2.6013 1.0525 -0.4427
H -1.7861 -1.8687 1.5674
C 0.7254 -1.0936 0.5298
H -3.7718 -0.1234 1.2831
H 2.7028 -1.4298 -0.2378
H 3.2517 0.7962 -0.9389
H -0.0040 1.8006 0.7600
C 1.3291 1.7134 -0.8300
C -3.0317 -0.4107 0.5398
N -0.0014 1.6769 -0.2432
C 1.8569 -0.7738 -0.4487
H 0.7550 -2.1523 0.7957
H -0.9540 -1.5442 -0.7193
C -0.6838 -0.7919 0.0303
H -1.4312 -0.1813 1.9526
H 1.5424 -0.9994 -1.4727
H 1.1939 1.6130 -1.9104

Structure: C1CC[C@H]2CCS[C@H]2NC1